## Bond strengths, computed (gas phase, 298.15 K, ±0.6 kcal/mol)

### CC(=O)c1ccc2ccc(CN)cc2n1

bond: radicals formed, bond dissociation enthalpy (kcal/mol)
C-C: methyl radical ([CH3]) + NCc1ccc2ccc([C]=O)nc2c1, 88.5
C-C: acetyl radical (C[C]=O) + NCc1ccc2cc[c]nc2c1, 93.2
C-C: CC(=O)c1ccc2cc[c]cc2n1 + [CH2]N, 96.1
C-N: [CH2]c1ccc2ccc(C(C)=O)nc2c1 + amino radical ([NH2]), 72.9
C-H: [CH2]C(=O)c1ccc2ccc(CN)cc2n1 + hydrogen atom ([H]), 95.6
C-H: CC(=O)c1[c]cc2ccc(CN)cc2n1 + hydrogen atom ([H]), 115.1
C-H: CC(=O)c1c[c]c2ccc(CN)cc2n1 + hydrogen atom ([H]), 112.3
C-H: CC(=O)c1ccc2[c]cc(CN)cc2n1 + hydrogen atom ([H]), 112.8
C-H: CC(=O)c1ccc2c[c]c(CN)cc2n1 + hydrogen atom ([H]), 113.1
C-H: CC(=O)c1ccc2ccc([CH]N)cc2n1 + hydrogen atom ([H]), 78.2
N-H: CC(=O)c1ccc2ccc(C[NH])cc2n1 + hydrogen atom ([H]), 100.4
C-H: CC(=O)c1ccc2ccc(CN)[c]c2n1 + hydrogen atom ([H]), 114.9

### C#CNC(=S)NS(C)=O

C-N: [C]#C + CS(=O)NC([NH])=S, 111.6
C-N: C#C[NH] + CS(=O)N[C]=S, 73.2
C-N: C#CN[C]=S + CS([NH])=O, 82.1
N-S: C#CNC([NH])=S + C[S]=O, 47.6
C-S: C#CNC(=S)N[S]=O + methyl radical ([CH3]), 54.9
C-H: [C]#CNC(=S)NS(C)=O + hydrogen atom ([H]), 121.6
N-H: C#C[N]C(=S)NS(C)=O + hydrogen atom ([H]), 91.1
N-H: C#CNC(=S)[N]S(C)=O + hydrogen atom ([H]), 91.0
C-H: C#CNC(=S)NS([CH2])=O + hydrogen atom ([H]), 103.5

### FC(F)(F)Oc1nccc(C(F)(F)F)n1

C-F: fluorine atom ([F]) + F[C](F)Oc1nccc(C(F)(F)F)n1, 126.6
C-O: F[C](F)F + [O]c1nccc(C(F)(F)F)n1, 93.8
C-O: [O]C(F)(F)F + FC(F)(F)c1ccn[c]n1, 111.8
C-C: FC(F)(F)Oc1n[c]ccn1 + F[C](F)F, 102.2
C-F: F[C](F)c1ccnc(OC(F)(F)F)n1 + fluorine atom ([F]), 116.9
C-H: FC(F)(F)Oc1n[c]cc(C(F)(F)F)n1 + hydrogen atom ([H]), 108.5
C-H: FC(F)(F)Oc1nc[c]c(C(F)(F)F)n1 + hydrogen atom ([H]), 117.6